# Conformers, calculated (gas phase, atoms numbered as in the SMILES, hydrogens last, ±0.004 eV)

## CO/N=C(/B(O)OP(C)C)c1cnnc(B(O)O)n1

conformer,shape,relative energy (eV)
1,C1-O2-N3-C4 -179°; N3-C4-B5-O6 -5°; C4-B5-O6-H23 1°; C4-B5-O7-P8 -173°; B5-O7-P8-C9 -72°,0.000
2,C1-O2-N3-C4 -178°; N3-C4-B5-O6 82°; C4-B5-O6-H23 -180°; C4-B5-O7-P8 -10°; B5-O7-P8-C9 -125°; hydrogen bond O17-H···N14 2.23 Å,0.085
3,C1-O2-N3-C4 179°; N3-C4-B5-O6 -162°; C4-B5-O6-H23 179°; C4-B5-O7-P8 -176°; B5-O7-P8-C9 -132°,0.103
4,C1-O2-N3-C4 176°; N3-C4-B5-O6 179°; C4-B5-O6-H23 -7°; C4-B5-O7-P8 25°; B5-O7-P8-C9 161°; hydrogen bond O6-H···N19 1.93 Å,0.122

## OCC[C@@]12C[C@@H](Cl)S[C@@H]1CCO2

conformer,shape,relative energy (eV)
1,H13-O1-C2-C3 -47°; O1-C2-C3-C4 71°; C2-C3-C4-C5 68°; hydrogen bond O1-H···O12 1.96 Å,0.000
2,H13-O1-C2-C3 33°; O1-C2-C3-C4 -68°; C2-C3-C4-C5 177°; hydrogen bond O1-H···O12 1.95 Å,0.035
3,H13-O1-C2-C3 -52°; O1-C2-C3-C4 69°; C2-C3-C4-C5 67°; hydrogen bond O1-H···O12 2.00 Å,0.059
4,H13-O1-C2-C3 174°; O1-C2-C3-C4 75°; C2-C3-C4-C5 178°,0.069
5,H13-O1-C2-C3 73°; O1-C2-C3-C4 73°; C2-C3-C4-C5 178°,0.082

## OCC[C@@]12C[C@@H](Cl)S[C@H]1CCO2

conformer,shape,relative energy (eV)
1,H13-O1-C2-C3 -50°; O1-C2-C3-C4 68°; C2-C3-C4-C5 72°; hydrogen bond O1-H···O12 1.98 Å,0.000
2,H13-O1-C2-C3 75°; O1-C2-C3-C4 -49°; C2-C3-C4-C5 96°; hydrogen bond O1-H···O12 2.26 Å,0.080
3,H13-O1-C2-C3 64°; O1-C2-C3-C4 173°; C2-C3-C4-C5 66°,0.107
4,H13-O1-C2-C3 177°; O1-C2-C3-C4 167°; C2-C3-C4-C5 64°,0.119
5,H13-O1-C2-C3 -64°; O1-C2-C3-C4 173°; C2-C3-C4-C5 64°,0.141

## OCC[C@@]12C[C@H](Cl)S[C@H]1CCO2

conformer,shape,relative energy (eV)
1,H13-O1-C2-C3 -53°; O1-C2-C3-C4 70°; C2-C3-C4-C5 74°; hydrogen bond O1-H···O12 1.98 Å,0.000
2,H13-O1-C2-C3 75°; O1-C2-C3-C4 -50°; C2-C3-C4-C5 97°; hydrogen bond O1-H···O12 2.26 Å,0.052
3,H13-O1-C2-C3 -180°; O1-C2-C3-C4 -84°; C2-C3-C4-C5 59°,0.077
4,H13-O1-C2-C3 -73°; O1-C2-C3-C4 -83°; C2-C3-C4-C5 59°,0.104